Calculated isomers (gas phase, 298.15 K):

**C8H10O5S (±0.2 kcal/mol)**

isomer                            enthalpy above the lowest of these (kcal/mol)
C=C/C=C(\C(=O)C(=O)OC)S(C)(=O)=O  0.0
C=C/C=C(/C(=O)C(=O)OC)S(C)(=O)=O  0.2

**C10H15F3N2O (±0.7 kcal/mol)**

isomer                                                enthalpy above the lowest of these (kcal/mol)
C=C[C@@]1(OC(F)(F)F)CN[C@H]2CNCC[C@@H]21              0.0
NC[C@@]12C[C@@H](OC(F)(F)F)[C@@H]1[C@@H]1C[C@@H]1CN2  12.2
CNC[C@@H](NC#CC1(CO)CC1)C(F)(F)F                      51.2

**C9H12N2 (±0.2 kcal/mol)**

isomer                 enthalpy above the lowest of these (kcal/mol)
CN(C)/C=C/C=C/C=C\C#N  0.0
CN(C)/C=C/C=C/C=C/C#N  0.5
CN(C)/C=C/C=C\C=C\C#N  1.7
CN(C)/C=C/C=C\C=C/C#N  1.7

**C10H12N2O3 (±0.7 kcal/mol)**

isomer                                  enthalpy above the lowest of these (kcal/mol)
NC(=O)[C@@H](CO)NC(=O)c1ccccc1          0.0
CC(=O)N[C@@H](O)NC(=O)c1ccccc1          0.3
NC(=O)CNC(=O)c1cccc(CO)c1               6.6
NCCOC(=O)c1cccc(C(N)=O)c1               7.8
O=Cc1c(CCO)nnc2c1CCOC2                  67.6
CC(=O)C[C@@H](N)c1ccc([N+](=O)[O-])cc1  85.7
CN(C)Cc1ccc(Oc2ccon2)o1                 102.6
CN(C)CC(=O)c1ccc([N+](=O)[O-])cc1       102.6

**C5H12N2OS (±0.19 kcal/mol)**

isomer                   enthalpy above the lowest of these (kcal/mol)
NN[C@]1(S)C[C@H](CO)C1   0.0
NN[C@]1(S)C[C@@H](CO)C1  1.0

**C10H16F3NO2 (±0.3 kcal/mol)**

isomer                                        enthalpy above the lowest of these (kcal/mol)
COC(=O)[C@@H]([C@@H](C)[C@@H]1CCCN1)C(F)(F)F  0.0
COC(=O)[C@@H]([C@@H](C)[C@H]1CCCN1)C(F)(F)F   0.2
COC(=O)[C@@H]([C@H](C)[C@@H]1CCCN1)C(F)(F)F   0.7
COC(=O)[C@@H]([C@H](C)[C@H]1CCCN1)C(F)(F)F    0.8